**Geometry of C=CO[C@@H](/C=C/C(F)F)Oc1ccccc1, C12H12F2O2, calculated (isolated molecules, Å, at the energy minimum)**

Rotational constants (GHz): 0.770, 0.264, 0.215

28
C12H12F2O2
C 0.5498 -2.8284 -2.3299
C 0.5869 -1.7673 -1.5331
O 0.0905 -1.8249 -0.2553
C 0.4636 -0.7453 0.5789
C 1.9523 -0.7030 0.7535
C 2.7030 0.3843 0.6172
C 4.1777 0.3285 0.7897
F 4.7953 0.7017 -0.3640
F 4.5725 1.2144 1.7434
O 0.0375 0.4894 0.0864
C -1.3012 0.7951 0.1933
C -1.6206 2.1350 -0.0069
C -2.9420 2.5454 0.0784
C -3.9480 1.6251 0.3633
C -3.6166 0.2917 0.5549
C -2.2936 -0.1389 0.4670
H 0.9133 -2.7408 -3.3403
H 0.1532 -3.7733 -1.9910
H 0.9679 -0.8037 -1.8429
H -0.0300 -0.9630 1.5284
H 2.4004 -1.6585 1.0007
H 2.2773 1.3458 0.3662
H 4.5459 -0.6578 1.0679
H -0.8262 2.8349 -0.2224
H -3.1858 3.5873 -0.0734
H -4.9772 1.9454 0.4283
H -4.3902 -0.4337 0.7637
H -2.0557 -1.1854 0.5780